# Proton affinity by substituent, computed (gas phase, 298.15 K, ±0.03 eV)

substituent      molecule                          product                               proton affinity (eV)
formyl           C#CC(C=O)NC(=O)c1ccccc1           C#CC(C=O)NC(=[OH+])c1ccccc1           9.330
acetoxy          C#CC(NC(=O)c1ccccc1)OC(C)=O       C#CC(NC(=[OH+])c1ccccc1)OC(C)=O       9.596
hydroxymethyl    C#CC(CO)NC(=O)c1ccccc1            C#CC(CO)NC(=[OH+])c1ccccc1            9.650
cyano            C#CC(C#N)NC(=O)c1ccccc1           C#CC(C#N)NC(=[OH+])c1ccccc1           8.965
ethynyl          C#CC(C#C)NC(=O)c1ccccc1           C#CC(C#C)NC(=[OH+])c1ccccc1           9.301
amino            C#CC(N)NC(=O)c1ccccc1             C#CC(N)NC(=[OH+])c1ccccc1             9.671
acetamido        C#CC(NC(C)=O)NC(=O)c1ccccc1       C#CC(NC(C)=O)NC(=[OH+])c1ccccc1       9.918
phenyl           C#CC(NC(=O)c1ccccc1)c1ccccc1      C#CC(NC(=[OH+])c1ccccc1)c1ccccc1      9.508
aminomethyl      C#CC(CN)NC(=O)c1ccccc1            C#CC(CN)NC(=[OH+])c1ccccc1            9.643
hydroxy          C#CC(O)NC(=O)c1ccccc1             C#CC(O)NC(=[OH+])c1ccccc1             9.178
carbamoyl        C#CC(NC(=O)c1ccccc1)C(N)=O        C#CC(NC(=[OH+])c1ccccc1)C(N)=O        9.736
carboxy          C#CC(NC(=O)c1ccccc1)C(=O)O        C#CC(NC(=[OH+])c1ccccc1)C(=O)O        9.394
fluoro           C#CC(F)NC(=O)c1ccccc1             C#CC(F)NC(=[OH+])c1ccccc1             9.055
vinyl            C#CC(C=C)NC(=O)c1ccccc1           C#CC(C=C)NC(=[OH+])c1ccccc1           9.425
mercapto         C#CC(S)NC(=O)c1ccccc1             C#CC(S)NC(=[OH+])c1ccccc1             9.206
chloro           C#CC(Cl)NC(=O)c1ccccc1            C#CC(Cl)NC(=[OH+])c1ccccc1            9.088
methoxycarbonyl  C#CC(NC(=O)c1ccccc1)C(=O)OC       C#CC(NC(=[OH+])c1ccccc1)C(=O)OC       9.470
methyl           C#CC(C)NC(=O)c1ccccc1             C#CC(C)NC(=[OH+])c1ccccc1             9.409
bromo            C#CC(Br)NC(=O)c1ccccc1            C#CC(Br)NC(=[OH+])c1ccccc1            9.094
nitro            C#CC(NC(=O)c1ccccc1)[N+](=O)[O-]  C#CC(NC(=[OH+])c1ccccc1)[N+](=O)[O-]  8.964